Conformers (computed, isolated molecules, atoms numbered as in the SMILES, hydrogens last, ±0.4 kJ/mol):

**C=C(C)[C@@H](CN)CC#CC**

conformer: shape, ΔE (kJ/mol)
- 1: C1-C2-C4-C5 103°; C2-C4-C5-N6 -62°; C4-C5-N6-H19 -64°; C2-C4-C7-C8 56°, 0.00
- 2: C1-C2-C4-C5 108°; C2-C4-C5-N6 -61°; C4-C5-N6-H19 -65°; C2-C4-C7-C8 170°, 0.53
- 3: C1-C2-C4-C5 105°; C2-C4-C5-N6 -64°; C4-C5-N6-H19 177°; C2-C4-C7-C8 55°, 0.59
- 4: C1-C2-C4-C5 -30°; C2-C4-C5-N6 -61°; C4-C5-N6-H19 -64°; C2-C4-C7-C8 169°, 3.34
- 5: C1-C2-C4-C5 112°; C2-C4-C5-N6 -64°; C4-C5-N6-H19 57°; C2-C4-C7-C8 -77°, 4.80

**COc1ccc(C(=O)C(=O)S(C)(=O)=O)cc1**

- 1: C1-O2-C3-C4 0°; C5-C6-C7-O8 -178°; C6-C7-C9-O10 57°; C7-C9-S11-C12 -70°, 0.00
- 2: C1-O2-C3-C4 -179°; C5-C6-C7-O8 0°; C6-C7-C9-O10 106°; C7-C9-S11-C12 -146°, 0.49
- 3: C1-O2-C3-C4 179°; C5-C6-C7-O8 -179°; C6-C7-C9-O10 -103°; C7-C9-S11-C12 150°, 1.91

**C#CC[C@@H](COc1ccccc1)C(=O)O**

- 1: C2-C3-C4-C5 62°; C3-C4-C5-O6 65°; C4-C5-O6-C7 -179°; C5-O6-C7-C8 1°; C3-C4-C13-O14 2°, 0.00
- 2: C2-C3-C4-C5 63°; C3-C4-C5-O6 65°; C4-C5-O6-C7 179°; C5-O6-C7-C8 1°; C3-C4-C13-O14 4°, 0.03
- 3: C2-C3-C4-C5 -64°; C3-C4-C5-O6 -61°; C4-C5-O6-C7 179°; C5-O6-C7-C8 1°; C3-C4-C13-O14 -127°, 1.29
- 4: C2-C3-C4-C5 63°; C3-C4-C5-O6 -177°; C4-C5-O6-C7 -179°; C5-O6-C7-C8 2°; C3-C4-C13-O14 -67°, 4.68
- 5: C2-C3-C4-C5 -60°; C3-C4-C5-O6 -60°; C4-C5-O6-C7 178°; C5-O6-C7-C8 180°; C3-C4-C13-O14 42°, 5.45

**COC(=O)[C@@H]1CC[C@@]1(CCC[C@@H]1NCNC[C@H]1C(N)=O)C(C)(C)C**

- 1: C1-O2-C3-O4 2°; O2-C3-C5-C6 -180°; C7-C8-C9-C10 -35°; C8-C9-C10-C11 -173°; C9-C10-C11-C12 -57°; C11 on C12 equatorial; C18 on C17 equatorial, 0.00
- 2: C1-O2-C3-O4 -2°; O2-C3-C5-C6 -27°; C7-C8-C9-C10 -46°; C8-C9-C10-C11 -177°; C9-C10-C11-C12 171°; C11 on C12 equatorial; C18 on C17 equatorial, 7.24
- 3: C1-O2-C3-O4 3°; O2-C3-C5-C6 -177°; C7-C8-C9-C10 -149°; C8-C9-C10-C11 -153°; C9-C10-C11-C12 -59°; C11 on C12 equatorial; C18 on C17 equatorial, 19.00
- 4: C1-O2-C3-O4 1°; O2-C3-C5-C6 -175°; C7-C8-C9-C10 71°; C8-C9-C10-C11 -167°; C9-C10-C11-C12 180°; C11 on C12 axial; C18 on C17 axial, 21.54

**COC(=O)[C@@H]1CC[C@@]1(CCC[C@H]1NCNC[C@@H]1C(N)=O)C(C)(C)C**

- 1: C1-O2-C3-O4 3°; O2-C3-C5-C6 -167°; C7-C8-C9-C10 48°; C8-C9-C10-C11 -131°; C9-C10-C11-C12 71°; C11 on C12 equatorial; C18 on C17 equatorial; hydrogen bond N19-H···O4 2.17 Å, 0.00
- 2: C1-O2-C3-O4 2°; O2-C3-C5-C6 -175°; C7-C8-C9-C10 72°; C8-C9-C10-C11 -172°; C9-C10-C11-C12 -177°; C11 on C12 equatorial; C18 on C17 equatorial, 9.12
- 3: C1-O2-C3-O4 -2°; O2-C3-C5-C6 18°; C7-C8-C9-C10 -174°; C8-C9-C10-C11 160°; C9-C10-C11-C12 55°; C11 on C12 axial; C18 on C17 axial; hydrogen bond N19-H···N15 2.06 Å, 9.84
- 4: C1-O2-C3-O4 0°; O2-C3-C5-C6 8°; C7-C8-C9-C10 73°; C8-C9-C10-C11 -71°; C9-C10-C11-C12 -48°; C11 on C12 axial; C18 on C17 axial; hydrogen bond N15-H···O20 2.27 Å, 13.65
- 5: C1-O2-C3-O4 0°; O2-C3-C5-C6 -28°; C7-C8-C9-C10 -48°; C8-C9-C10-C11 178°; C9-C10-C11-C12 -70°; C11 on C12 axial; C18 on C17 axial, 14.05

**COC(=O)[C@@H]1CC[C@@]1(CCC[C@H]1NCNC[C@H]1C(N)=O)C(C)(C)C**

- 1: C1-O2-C3-O4 1°; O2-C3-C5-C6 -179°; C7-C8-C9-C10 -35°; C8-C9-C10-C11 179°; C9-C10-C11-C12 -178°; C11 on C12 equatorial; C18 on C17 axial; hydrogen bond N19-H···N15 2.05 Å, 0.00
- 2: C1-O2-C3-O4 3°; O2-C3-C5-C6 -175°; C7-C8-C9-C10 57°; C8-C9-C10-C11 -166°; C9-C10-C11-C12 -177°; C11 on C12 equatorial; C18 on C17 axial; hydrogen bond N19-H···N15 2.05 Å, 8.72
- 3: C1-O2-C3-O4 -2°; O2-C3-C5-C6 -29°; C7-C8-C9-C10 -47°; C8-C9-C10-C11 -179°; C9-C10-C11-C12 147°; C11 on C12 equatorial; C18 on C17 axial; hydrogen bond N19-H···N15 2.11 Å, 9.94
- 4: C1-O2-C3-O4 2°; O2-C3-C5-C6 10°; C7-C8-C9-C10 180°; C8-C9-C10-C11 165°; C9-C10-C11-C12 -85°; C11 on C12 equatorial; C18 on C17 axial; hydrogen bond N19-H···N15 2.05 Å, 10.18
- 5: C1-O2-C3-O4 2°; O2-C3-C5-C6 -158°; C7-C8-C9-C10 -171°; C8-C9-C10-C11 161°; C9-C10-C11-C12 58°; C11 on C12 equatorial; C18 on C17 axial; hydrogen bond N13-H···O20 2.24 Å, 14.83